Enthalpies of isomers (computed, isolated molecules, 298.15 K)

C13H17NO4 (±3 kJ/mol):

isomer: ΔH relative to the lowest isomer listed (kJ/mol)
- C[C@@H](Cc1ccc(N)cc1)OC(=O)CCC(=O)O: 0.0
- CC(C)(C)COC(=O)Cc1ccc([N+](=O)[O-])cc1: 326.6

C8H10O3 (±0.9 kJ/mol):

- COC(=O)/C=C/C=C/C(C)=O: 0.0
- COC(=O)/C=C\C=C/C(C)=O: 14.9
- COC(=O)/C=C/C=C\C(C)=O: 11.3
- COC(=O)/C=C\C=C\C(C)=O: 3.2

C7H11F3N2O (±1 kJ/mol):

- NC[C@H]1C[C@@]2(C(F)(F)F)N[C@@]2(O)C1: 0.0
- NC[C@@H]1C[C@@]2(C(F)(F)F)N[C@@]2(O)C1: 2.2

C11H16O3 (±1 kJ/mol):

- C=CO[C@@H](/C=C\C(=O)OC)C1CCC1: 6.5
- C=CO[C@@H](/C=C/C(=O)OC)C1CCC1: 0.0